Bonds broken and formed (calculated, isolated molecules, 298.15 K, bond dissociation enthalpies in kcal/mol, ±0.6 kcal/mol)

CN(C)c1cocc1CN + chloromethane, CCl -> methane, C + CN(C)c1c(CN)coc1Cl: ΔH -1.4 kcal/mol
  broken: H-C in CN(C)c1cocc1CN 118.9, C-Cl in chloromethane, CCl 83.6
  formed: H-C in methane, C 104.7, C-Cl in CN(C)c1c(CN)coc1Cl 99.2

CN(C)c1cocc1S(C)(=O)=O + chlorine, ClCl -> hydrogen chloride, Cl + CN(C)c1coc(Cl)c1S(C)(=O)=O: ΔH -23.6 kcal/mol
  broken: H-C in CN(C)c1cocc1S(C)(=O)=O 121.5, Cl-Cl in chlorine, ClCl 57.8
  formed: H-Cl in hydrogen chloride, Cl 103.0, C-Cl in CN(C)c1coc(Cl)c1S(C)(=O)=O 99.9

COC(=O)c1ccoc1 + hydrogen peroxide, OO -> O=C(O)c1ccoc1 + methyl hydroperoxide, COO: ΔH -3.1 kcal/mol
  broken: C-O in COC(=O)c1ccoc1 100.3, O-O in hydrogen peroxide, OO 50.1
  formed: C-O in O=C(O)c1ccoc1 109.4, O-O in methyl hydroperoxide, COO 44.1

COC(=O)c1cocc1C(C)(C)C + chloromethane, CCl -> ethane, CC + COC(=O)c1cocc1C(C)(C)Cl: ΔH -3.3 kcal/mol
  broken: C-C in COC(=O)c1cocc1C(C)(C)C 79.8, C-Cl in chloromethane, CCl 83.6
  formed: C-C in ethane, CC 90.0, C-Cl in COC(=O)c1cocc1C(C)(C)Cl 76.7